**Isomers (computed, gas phase, 298.15 K)**

**C11H14O (±0.5 kcal/mol)**

isomer: relative enthalpy (kcal/mol)
CCCCc1cccc(C=O)c1: 0.0
C=Cc1cccc(OCCC)c1: 17.9
Cc1ccc([C@@H](C)CC=O)cc1: 1.4
Cc1ccc(/C=C/CCO)cc1: 10.5

**C5H7NO3 (±0.4 kcal/mol)**

CC(=O)O/N=C/[C@@H]1CO1: 24.4
C=NOC(=O)CC(C)=O: 0.0
C=CCC(=O)O/N=C\O: 5.6
C=NOC(=O)C[C@@H]1CO1: 28.6

**C12H14O3 (±0.2 kcal/mol)**

C#CC[C@@H](O)[C@@H](O)COc1ccccc1: 0.2
C#CC[C@@H](O)[C@H](O)COc1ccccc1: 0.0

**C8H14NO3P (±0.2 kcal/mol)**

CC(=O)C/C=N\OC(=O)CP(C)C: 0.0
CC(=O)C/C=N/OC(=O)CP(C)C: 0.0

**C7H12O4 (±0.2 kcal/mol)**

COCCO/C=C\C(=O)OC: 3.6
COCCO/C=C/C(=O)OC: 0.0

**C16H23ClN4OS (±0.3 kcal/mol)**

O=C(N[C@@H]1CCN[C@@H]2CCC[C@H]3SCC[C@H]3[C@H]21)c1[nH]cnc1Cl: 2.3
O=C(N[C@@H]1CCN[C@@H]2CCC[C@@H]3SCC[C@@H]3[C@@H]21)c1[nH]cnc1Cl: 7.2
O=C(N[C@@H]1CCN[C@@H]2CCC[C@@H]3SCC[C@H]3[C@H]21)c1[nH]cnc1Cl: 4.9
O=C(N[C@@H]1CCN[C@@H]2CCC[C@@H]3SCC[C@@H]3[C@H]21)c1[nH]cnc1Cl: 0.0